Heats of reaction, calculated (gas phase, 298.15 K, ±1.8 to 4 kJ/mol):

| reaction | type | ΔH (kJ/mol) | Gibbs energy of reaction (kJ/mol) |
| --- | --- | --- | --- |
| C#CC=CCc1ccc(Cl)cc1 + hydrogen bromide (Br) → C#CCC(Br)Cc1ccc(Cl)cc1 | addition of hydrogen bromide to the C=C bond | -64 | -16 |
| C#CC=CCc1ccc(Cl)cc1 + hydrogen chloride (Cl) → C#CC(Cl)CCc1ccc(Cl)cc1 | addition of hydrogen chloride to the C=C bond | -42 | 4 |
| C#CC=CCc1ccc(Cl)cc1 + chlorine (ClCl) → C#CC=CC(Cl)c1ccc(Cl)cc1 + hydrogen chloride (Cl) | chlorination of a saturated carbon | -117 | -115 |
| C#CC=CCc1ccc(Cl)cc1 + hydrogen ([H][H]) → C#CCCCc1ccc(Cl)cc1 | hydrogenation of the C=C bond | -113 | -76 |
| C#CC=CCc1ccc(Cl)cc1 + chlorine (ClCl) → C#CC=CCc1ccc(Cl)cc1Cl + hydrogen chloride (Cl) | chlorination of the aromatic ring | -122 | -119 |
| C#CC=CCc1ccc(Cl)cc1 + water (O) → C#CCC(O)Cc1ccc(Cl)cc1 | addition of water to the C=C bond | -40 | 7 |
| C#CC=CCc1ccc(Cl)cc1 + hydrogen bromide (Br) → C#CC(Br)CCc1ccc(Cl)cc1 | addition of hydrogen bromide to the C=C bond | -52 | -5 |
| C#CC=CCc1ccc(Cl)cc1 + nitric acid (O[N+](=O)[O-]) → C#CC=CCc1ccc(Cl)c([N+](=O)[O-])c1 + water (O) | nitration of the aromatic ring with nitric acid | -98 | -92 |
| O=C=NCC(=O)O + methylamine (CN) → CNC(=O)CN=C=O + water (O) | condensation of the acid with methylamine | -32 | -31 |
| O=C=NCC(=O)O → CN=C=O + carbon dioxide (O=C=O) | loss of carbon dioxide | -30 | -76 |
| O=C=NCC(=O)O + methanol (CO) → COC(=O)CN=C=O + water (O) | esterification with methanol | -22 | -18 |
| O=C=NCC(=O)O + methane (C) → CCN=C=O + formic acid (O=CO) | exchange of groups with methane | 31 | 22 |
| O=C=NCC(=O)O + chlorine (ClCl) → O=C=NC(Cl)C(=O)O + hydrogen chloride (Cl) | chlorination of a saturated carbon | -103 | -100 |
| O=C=NCC(=O)O + methane (C) → acetic acid (CC(=O)O) + CN=C=O | exchange of groups with methane | 8 | -5 |
| CSc1c[nH]c(O)n1 + nitric acid (O[N+](=O)[O-]) → CSc1nc(O)[nH]c1[N+](=O)[O-] + water (O) | nitration of the aromatic ring with nitric acid | -128 | -120 |
| CSc1c[nH]c(O)n1 + chlorine (ClCl) → CSc1nc(O)[nH]c1Cl + hydrogen chloride (Cl) | chlorination of the aromatic ring | -104 | -102 |
| CSc1c[nH]c(O)n1 + hydrogen peroxide (OO) → CS(=O)c1c[nH]c(O)n1 + water (O) | oxidation of the sulfur atom with hydrogen peroxide | -211 | -204 |
| CSc1c[nH]c(O)n1 + chlorine (ClCl) → Oc1nc(SCCl)c[nH]1 + hydrogen chloride (Cl) | chlorination of a saturated carbon | -116 | -113 |
| O=CCC(=O)S + hydroxylamine (NO) → O=C(S)CC=NO + water (O) | oxime formation | -57 | -48 |
| O=CCC(=O)S + hydrogen cyanide (C#N) → N#CC(O)CC(=O)S | addition of hydrogen cyanide to the carbonyl group | -65 | -15 |
| O=CCC(=O)S + chlorine (ClCl) → O=CC(Cl)C(=O)S + hydrogen chloride (Cl) | chlorination of a saturated carbon | -96 | -94 |
| O=CCC(=O)S + methanol (CO) → COC(O)CC(=O)S | addition of methanol to the carbonyl group | -59 | -2 |
| O=CCC(=O)S + water (O) → O=C(S)CC(O)O | hydration of the carbonyl group | -45 | 7 |
| O=CCC(=O)S + hydrogen peroxide (OO) → O=C(O)CC(=O)S + water (O) | oxidation of the C(=O)-H group with hydrogen peroxide | -365 | -357 |
| O=CCC(=O)S + hydrogen ([H][H]) → O=C(S)CCO | hydrogenation of the C=O bond | -88 | -49 |
| O=CCC(=O)S + methane (C) → CC(=O)S + acetaldehyde (CC=O) | exchange of groups with methane | -3 | -13 |
| C#CCC(O)C=CC(=O)CC(C)=O + hydrogen ([H][H]) → C#CCC(O)C=CC(=O)CC(C)O | hydrogenation of the C=O bond | -66 | -26 |
| C#CCC(O)C=CC(=O)CC(C)=O + hydroxylamine (NO) → C#CCC(O)C=CC(CC(C)=O)=NO + water (O) | oxime formation | -53 | -46 |
| C#CCC(O)C=CC(=O)CC(C)=O + methane (C) → C#CCC(O)C=C + acetylacetone (CC(=O)CC(C)=O) | exchange of groups with methane | 27 | 16 |
| C#CCC(O)C=CC(=O)CC(C)=O + water (O) → C#CCC(O)C=CC(=O)CC(C)(O)O | hydration of the carbonyl group | -28 | 23 |
| C#CCC(O)C=CC(=O)CC(C)=O + methane (C) → C#CCC(O)C=CC + CC(=O)CC=O | exchange of groups with methane | 52 | 37 |
| C#CCC(O)C=CC(=O)CC(C)=O + hydrogen cyanide (C#N) → C#CCC(O)C=CC(=O)CC(C)(O)C#N | addition of hydrogen cyanide to the carbonyl group | -53 | -3 |
| C#CCC(O)C=CC(=O)CC(C)=O → C#CC=CC=CC(=O)CC(C)=O + water (O) | loss of water | 21 | -29 |
| C#CCC(O)C=CC(=O)CC(C)=O + hydrogen ([H][H]) → C=CCC(O)C=CC(=O)CC(C)=O | hydrogenation of the C#C bond to C=C | -164 | -126 |
| CCC(O)C(O)c1ccccc1 + chlorine (ClCl) → CCC(O)(Cl)C(O)c1ccccc1 + hydrogen chloride (Cl) | chlorination of a saturated carbon | -147 | -140 |
| CCC(O)C(O)c1ccccc1 + nitric acid (O[N+](=O)[O-]) → CCC(O)C(O)c1ccc([N+](=O)[O-])cc1 + water (O) | nitration of the aromatic ring with nitric acid | -127 | -120 |
| CCC(O)C(O)c1ccccc1 + chlorine (ClCl) → CCC(O)C(O)c1ccccc1Cl + hydrogen chloride (Cl) | chlorination of the aromatic ring | -121 | -117 |
| CCC(O)C(O)c1ccccc1 → CCC(=O)C(O)c1ccccc1 + hydrogen ([H][H]) | loss of hydrogen from the alcohol | 60 | 23 |
| CCC(O)C(O)c1ccccc1 + chlorine (ClCl) → OC(CCCl)C(O)c1ccccc1 + hydrogen chloride (Cl) | chlorination of a saturated carbon | -120 | -115 |
| CCC(O)C(O)c1ccccc1 + nitric acid (O[N+](=O)[O-]) → CCC(O)C(O)c1ccccc1[N+](=O)[O-] + water (O) | nitration of the aromatic ring with nitric acid | -113 | -103 |
| CCC(O)C(O)c1ccccc1 + chlorine (ClCl) → CCC(O)C(O)c1cccc(Cl)c1 + hydrogen chloride (Cl) | chlorination of the aromatic ring | -123 | -120 |
| CCC(O)C(O)c1ccccc1 → CCC(O)=Cc1ccccc1 + water (O) | loss of water | 20 | -28 |
| CSCC(=O)OCc1ccccc1 + methane (C) → COC(=O)CSC + toluene (Cc1ccccc1) | exchange of groups with methane | 20 | 4 |
| CSCC(=O)OCc1ccccc1 + water (O) → CSCC(=O)O + benzyl alcohol (OCc1ccccc1) | hydrolysis of the C(=O)-O bond | 23 | 11 |
| CSCC(=O)OCc1ccccc1 + chlorine (ClCl) → CSCC(=O)OCc1ccc(Cl)cc1 + hydrogen chloride (Cl) | chlorination of the aromatic ring | -120 | -118 |
| CSCC(=O)OCc1ccccc1 + methane (C) → CCSC + O=COCc1ccccc1 | exchange of groups with methane | 39 | 27 |
| CSCC(=O)OCc1ccccc1 + chlorine (ClCl) → CSCC(=O)OCc1ccccc1Cl + hydrogen chloride (Cl) | chlorination of the aromatic ring | -122 | -118 |
| CSCC(=O)OCc1ccccc1 + chlorine (ClCl) → O=C(CSCCl)OCc1ccccc1 + hydrogen chloride (Cl) | chlorination of a saturated carbon | -111 | -107 |
| CSCC(=O)OCc1ccccc1 + chlorine (ClCl) → CSCC(=O)OC(Cl)c1ccccc1 + hydrogen chloride (Cl) | chlorination of a saturated carbon | -120 | -119 |
| CSCC(=O)OCc1ccccc1 + nitric acid (O[N+](=O)[O-]) → CSCC(=O)OCc1cccc([N+](=O)[O-])c1 + water (O) | nitration of the aromatic ring with nitric acid | -124 | -118 |
| C=CC1CCN(CN)CC1 + hydrogen bromide (Br) → CC(Br)C1CCN(CN)CC1 | addition of hydrogen bromide to the C=C bond | -80 | -34 |
| C=CC1CCN(CN)CC1 + chlorine (ClCl) → C=CC1CCN(CN)CC1Cl + hydrogen chloride (Cl) | chlorination of a saturated carbon | -130 | -129 |
| C=CC1CCN(CN)CC1 + hydrogen ([H][H]) → CCC1CCN(CN)CC1 | hydrogenation of the C=C bond | -125 | -88 |
| C=CC1CCN(CN)CC1 + water (O) → CC(O)C1CCN(CN)CC1 | addition of water to the C=C bond | -47 | 1 |
| C=CC1CCN(CN)CC1 + hydrogen bromide (Br) → NCN1CCC(CCBr)CC1 | addition of hydrogen bromide to the C=C bond | -65 | -20 |
| C=CC1CCN(CN)CC1 + hydrogen chloride (Cl) → CC(Cl)C1CCN(CN)CC1 | addition of hydrogen chloride to the C=C bond | -73 | -27 |
| C=CC1CCN(CN)CC1 + 1,3-butadiene (C=CC=C) → NCN1CCC(C2CC=CCC2)CC1 | Diels-Alder reaction with 1,3-butadiene | -159 | -96 |
| C=CC1CCN(CN)CC1 + chlorine (ClCl) → C=CC1CCN(C(N)Cl)CC1 + hydrogen chloride (Cl) | chlorination of a saturated carbon | -141 | -138 |